**Computed isomers of C12H20F3NO3 (gas phase, 298.15 K, ±0.3 kcal/mol)**

isomer: ΔH relative to the lowest isomer listed (kcal/mol)
CCN1CC[C@H](CCOC(C)=O)[C@H](OC(F)(F)F)C1: 0.5
CCN1CC[C@H](CCOC(C)=O)[C@@H](OC(F)(F)F)C1: 0.0